## Binding of pairs of molecules, computed (gas phase, best geometry found, against the relaxed molecules far apart, ±0.1 kcal/mol)

{"pair": "CC(C)C1C=C1 with O=c1cccc[nH]1", "binding_energy_kcal_per_mol": 5.9, "closest_contact": "H···O 2.31 Å"}
{"pair": "C=C[C@@H](O)F with CN(C)C", "binding_energy_kcal_per_mol": 4.2, "closest_contact": "H···N 2.39 Å"}
{"pair": "C[S@@](=O)[P@@H]CF with OC=O", "binding_energy_kcal_per_mol": 11.9, "closest_contact": "O···H 1.67 Å"}
{"pair": "OCCC(Cl)Cl with c1ccncc1", "binding_energy_kcal_per_mol": 9.6, "closest_contact": "H···N 1.87 Å"}
{"pair": "C=NC(=O)CS with Fc1ccccc1", "binding_energy_kcal_per_mol": 5.0, "closest_contact": "H···F 2.65 Å"}
{"pair": "N=C/C=C/S with F", "binding_energy_kcal_per_mol": 12.7, "closest_contact": "N···H 1.67 Å"}